Reaction energies (calculated, isolated molecules, 298.15 K, ±2 kJ/mol)

{"reaction": "C=CC=NC1CCC1 + BrBr = BrCC(Br)C=NC1CCC1", "type": "addition of bromine to the C=C bond", "reaction_enthalpy_kj_per_mol": -104.9}
{"reaction": "C=CC=NC1CCC1 + Br = BrCCC=NC1CCC1", "type": "addition of hydrogen bromide to the C=C bond", "reaction_enthalpy_kj_per_mol": -59.7}
{"reaction": "C=CC=NC=C + C = C=CC + C=CN=C", "type": "exchange of groups with methane", "reaction_enthalpy_kj_per_mol": 47.9}
{"reaction": "C=CC=NC=C + [H][H] = C=CCNC=C", "type": "hydrogenation of the C=N bond", "reaction_enthalpy_kj_per_mol": -77.0}
{"reaction": "C=CC=NC=O + C = C=C + CC=NC=O", "type": "exchange of groups with methane", "reaction_enthalpy_kj_per_mol": 36.2}
{"reaction": "C=CC=NC=O + [H][H] = C=CCNC=O", "type": "hydrogenation of the C=N bond", "reaction_enthalpy_kj_per_mol": -127.7}
{"reaction": "C=CC=NCC + C = C=C + CC=NCC", "type": "exchange of groups with methane", "reaction_enthalpy_kj_per_mol": 31.1}
{"reaction": "C=CC=NCC + C = C=CC=NC + CC", "type": "exchange of groups with methane", "reaction_enthalpy_kj_per_mol": 17.9}
{"reaction": "C=CC=NCC=C + C=CC=C = C=CCN=CC1CC=CCC1", "type": "Diels-Alder reaction with 1,3-butadiene", "reaction_enthalpy_kj_per_mol": -153.3}
{"reaction": "C=CC=NCC=C + C=CC=C = C=CC=NCC1CC=CCC1", "type": "Diels-Alder reaction with 1,3-butadiene", "reaction_enthalpy_kj_per_mol": -170.3}
{"reaction": "C=CC=NCO + C=CC=C = OCN=CC1CC=CCC1", "type": "Diels-Alder reaction with 1,3-butadiene", "reaction_enthalpy_kj_per_mol": -154.4}
{"reaction": "C=CC=NCO + Cl = OCN=CCCCl", "type": "addition of hydrogen chloride to the C=C bond", "reaction_enthalpy_kj_per_mol": -50.2}
{"reaction": "C=CC=NCl + [H][H] = CCC=NCl", "type": "hydrogenation of the C=C bond", "reaction_enthalpy_kj_per_mol": -116.6}
{"reaction": "C=CC=NCl + Cl = ClCCC=NCl", "type": "addition of hydrogen chloride to the C=C bond", "reaction_enthalpy_kj_per_mol": -48.1}
{"reaction": "C=CC=NF + C = C=CC + C=NF", "type": "exchange of groups with methane", "reaction_enthalpy_kj_per_mol": 38.3}
{"reaction": "C=CC=NF + Br = CC(Br)C=NF", "type": "addition of hydrogen bromide to the C=C bond", "reaction_enthalpy_kj_per_mol": -60.4}
{"reaction": "C=CC=NOC(F)(F)F + C = C=C + CC=NOC(F)(F)F", "type": "exchange of groups with methane", "reaction_enthalpy_kj_per_mol": 28.3}
{"reaction": "C=CC=NOC(F)(F)F + Br = CC(Br)C=NOC(F)(F)F", "type": "addition of hydrogen bromide to the C=C bond", "reaction_enthalpy_kj_per_mol": -59.9}
{"reaction": "C=CC=NS + C=CC=C = SN=CC1CC=CCC1", "type": "Diels-Alder reaction with 1,3-butadiene", "reaction_enthalpy_kj_per_mol": -151.7}
{"reaction": "C=CC=NS + C = C=CC + C=NS", "type": "exchange of groups with methane", "reaction_enthalpy_kj_per_mol": 45.6}
{"reaction": "C=CC=NS(C)(=O)=O + Cl = CS(=O)(=O)N=CCCCl", "type": "addition of hydrogen chloride to the C=C bond", "reaction_enthalpy_kj_per_mol": -59.2}
{"reaction": "C=CC=NS(C)(=O)=O + C = C=CC + C=NS(C)(=O)=O", "type": "exchange of groups with methane", "reaction_enthalpy_kj_per_mol": 38.6}
{"reaction": "C=CC=N[N+](=O)[O-] + [H][H] = CCC=N[N+](=O)[O-]", "type": "hydrogenation of the C=C bond", "reaction_enthalpy_kj_per_mol": -119.1}
{"reaction": "C=CC=N[N+](=O)[O-] + BrBr = O=[N+]([O-])N=CC(Br)CBr", "type": "addition of bromine to the C=C bond", "reaction_enthalpy_kj_per_mol": -92.9}